Calculated enthalpies of isomers (isolated molecules, 298.15 K)

C11H22Si (±0.9 kJ/mol)

isomer	relative enthalpy (kJ/mol)
C[Si](C)(C)[C@@H]1CC[C@@H]2CC[C@H]2C1	30
C[Si](C)(C)[C@@H]1CC[C@H]2CC[C@@H]2C1	20
C[Si](C)(C)[C@@H]1CC[C@H]2CC[C@H]2C1	0
C[Si](C)(C)[C@@H]1CC[C@@H]2CC[C@@H]2C1	0

C10H8FNO4 (±1.1 kJ/mol)

isomer	relative enthalpy (kJ/mol)
O=C(/C=C\c1ccc([N+](=O)[O-])cc1)OCF	19
O=C(/C=C/c1ccc([N+](=O)[O-])cc1)OCF	0

C11H8N2 (±1 kJ/mol)

isomer	relative enthalpy (kJ/mol)
N#CC/C=C\c1cccc(C#N)c1	10
N#CC/C=C/c1cccc(C#N)c1	0

C11H17N3O5S2 (±4 kJ/mol)

isomer	relative enthalpy (kJ/mol)
NS(=O)(=O)c1ccc(S(=O)(=O)[C@@H]2CCCCCOC2)nn1	242
C[C@@]1(CO)CC[C@H](OC(=O)c2cn[nH]n2)[C@@H](S(C)(=O)=O)S1	77
CC(=O)N[C@@H]1CO[C@@H](COC[C@H](O)c2nsc(O)n2)[C@H]1S	0

C12H11NO3 (±1.1 kJ/mol)

isomer	relative enthalpy (kJ/mol)
N#CC[C@@H]1COC(=O)[C@@H]1Oc1ccccc1	1
N#CC[C@@H]1COC(=O)[C@H]1Oc1ccccc1	0

C5H4F3NO3 (±0.9 kJ/mol)

isomer	relative enthalpy (kJ/mol)
O=C[C@@H](/C=C\[N+](=O)[O-])C(F)(F)F	1
O=C[C@@H](/C=C/[N+](=O)[O-])C(F)(F)F	0

C10H12N3OP (±3 kJ/mol)

isomer	relative enthalpy (kJ/mol)
C#C[C@@H](NO)[P@@](C)c1ccnnc1C=C	615
CC(=O)Nc1ccnc(C#N)c1P(C)C	89
CP(C)c1c(C(N)=O)[nH]c2ncccc12	0

C10H22OSi (±0.9 kJ/mol)

isomer	relative enthalpy (kJ/mol)
CO[C@@H]1CCCC[C@@H]1[Si](C)(C)C	0
CO[C@@H]1CCCC[C@H]1[Si](C)(C)C	0